Deprotonation enthalpies of CC(=O)NC1CC(C)OC1=O (computed, isolated molecules, 298.15 K, ±2 kJ/mol):

ion formed,atom,deprotonation enthalpy (kJ/mol)
CC(=O)[N-]C1CC(C)OC1=O,N,1466
CC(=O)N[C-]1CC(C)OC1=O,C,1497
[CH2-]C(=O)NC1CC(C)OC1=O,C,1546